Bond lengths and angles, computed (isolated molecules, atoms numbered as in the SMILES, hydrogens last):

**N#C[C@@](O)(CC(N)=O)C1CC1**

bond: length (Å)
- N1#C2: 1.157
- C2-C3: 1.491
- C3-O4: 1.401
- C3-C5: 1.538
- C5-C6: 1.514
- C6-N7: 1.348
- C6=O8: 1.224
- C3-C9: 1.513
- C9-C10: 1.500
- C10-C11: 1.505
- C11-C9: 1.497
- O4-H12: 0.973
- C5-H13: 1.091
- C5-H14: 1.089
- N7-H15: 1.001
- N7-H16: 1.004
- C9-H17: 1.082
- C10-H18: 1.079
- C10-H19: 1.079
- C11-H20: 1.078
- C11-H21: 1.078

angle: value (degrees)
- N1-C2-C3: 177.1
- C2-C3-O4: 110.4
- C2-C3-C5: 107.8
- C2-C3-C9: 108.4
- O4-C3-C5: 111.1
- O4-C3-C9: 109.1
- C5-C3-C9: 109.9
- C3-C5-C6: 111.4
- C5-C6-N7: 116.6
- C5-C6-O8: 121.2
- N7-C6-O8: 122.2
- C3-C9-C10: 118.9
- C3-C9-C11: 119.7
- C10-C9-C11: 60.3

**CC(=O)[C@@H]1[C@@H]2C[C@@H]2N[C@@H]1OC(F)(F)F**

bond: length (Å)
- C1-C2: 1.506
- C2=O3: 1.208
- C2-C4: 1.523
- C4-C5: 1.510
- C5-C6: 1.508
- C6-C7: 1.506
- C7-N8: 1.447
- N8-C9: 1.419
- C9-O10: 1.483
- O10-C11: 1.332
- C11-F12: 1.344
- C11-F13: 1.343
- C11-F14: 1.320
- C9-C4: 1.535
- C7-C5: 1.496
- C1-H15: 1.089
- C1-H16: 1.091
- C1-H17: 1.085
- C4-H18: 1.095
- C5-H19: 1.078
- C6-H20: 1.080
- C6-H21: 1.078
- C7-H22: 1.079
- N8-H23: 1.009
- C9-H24: 1.087

angle: value (degrees)
- C1-C2-O3: 122.4
- C1-C2-C4: 116.6
- O3-C2-C4: 120.9
- C2-C4-C5: 115.8
- C2-C4-C9: 114.3
- C5-C4-C9: 104.4
- C4-C5-C6: 118.4
- C4-C5-C7: 106.2
- C6-C5-C7: 60.2
- C5-C6-C7: 59.5
- C6-C7-N8: 119.3
- C6-C7-C5: 60.3
- N8-C7-C5: 106.8
- C7-N8-C9: 109.8

**CC(=O)Oc1nc(C=O)cs1**

bond: length (Å)
- C1-C2: 1.493
- C2=O3: 1.192
- C2-O4: 1.386
- O4-C5: 1.362
- C5:N6: 1.287
- N6:C7: 1.377
- C7-C8: 1.474
- C8=O9: 1.210
- C7:C10: 1.366
- C10:S11: 1.705
- S11:C5: 1.728
- C1-H12: 1.083
- C1-H13: 1.088
- C1-H14: 1.088
- C8-H15: 1.101
- C10-H16: 1.076

angle: value (degrees)
- C1-C2-O3: 127.9
- C1-C2-O4: 109.6
- O3-C2-O4: 122.5
- C2-O4-C5: 115.6
- O4-C5-N6: 123.6
- O4-C5-S11: 120.0
- N6-C5-S11: 116.3
- C5-N6-C7: 109.2
- N6-C7-C8: 119.2
- N6-C7-C10: 116.0
- C8-C7-C10: 124.8
- C7-C8-O9: 123.3
- C7-C10-S11: 109.7
- C10-S11-C5: 88.7

**N#Cc1ccc(C[C@@H](CO)c2ccccc2)cc1**

bond: length (Å)
- N1#C2: 1.158
- C2-C3: 1.434
- C3:C4: 1.396
- C4:C5: 1.387
- C5:C6: 1.396
- C6-C7: 1.502
- C7-C8: 1.539
- C8-C9: 1.526
- C9-O10: 1.413
- C8-C11: 1.511
- C11:C12: 1.393
- C12:C13: 1.392
- C13:C14: 1.389
- C14:C15: 1.392
- C15:C16: 1.390
- C6:C17: 1.395
- C17:C18: 1.387
- C18:C3: 1.395
- C16:C11: 1.397
- C4-H19: 1.080
- C5-H20: 1.082
- C7-H21: 1.092
- C7-H22: 1.092
- C8-H23: 1.093
- C9-H24: 1.096
- C9-H25: 1.089
- O10-H26: 0.961
- C12-H27: 1.082
- C13-H28: 1.081
- C14-H29: 1.080
- C15-H30: 1.081
- C16-H31: 1.083
- C17-H32: 1.082
- C18-H33: 1.080

angle: value (degrees)
- N1-C2-C3: 180.0
- C2-C3-C4: 120.0
- C2-C3-C18: 120.0
- C4-C3-C18: 120.1
- C3-C4-C5: 119.6
- C4-C5-C6: 121.0
- C5-C6-C7: 120.3
- C5-C6-C17: 118.7
- C7-C6-C17: 120.9
- C6-C7-C8: 111.9
- C7-C8-C9: 110.0
- C7-C8-C11: 111.6
- C9-C8-C11: 111.4
- C8-C9-O10: 112.6

**C[C@@H](c1ccccc1)[C@@]1(Cl)CCN[C@@H]1CN[C@@]12CS[C@@H]1CCN2**

bond: length (Å)
- C1-C2: 1.528
- C2-C3: 1.512
- C3:C4: 1.397
- C4:C5: 1.390
- C5:C6: 1.391
- C6:C7: 1.390
- C7:C8: 1.391
- C2-C9: 1.539
- C9-Cl10: 1.819
- C9-C11: 1.537
- C11-C12: 1.547
- C12-N13: 1.469
- N13-C14: 1.462
- C14-C15: 1.516
- C15-N16: 1.456
- N16-C17: 1.438
- C17-C18: 1.552
- C18-S19: 1.827
- S19-C20: 1.831
- C20-C21: 1.523
- C21-C22: 1.524
- C22-N23: 1.461
- C8:C3: 1.395
- C14-C9: 1.544
- C20-C17: 1.571
- N23-C17: 1.450
- C1-H24: 1.089
- C1-H25: 1.088
- C1-H26: 1.089
- C2-H27: 1.095
- C4-H28: 1.080
- C5-H29: 1.081
- C6-H30: 1.081
- C7-H31: 1.081
- C8-H32: 1.083
- C11-H33: 1.091
- C11-H34: 1.086
- C12-H35: 1.087
- C12-H36: 1.090
- N13-H37: 1.015
- C14-H38: 1.097
- C15-H39: 1.098
- C15-H40: 1.087
- N16-H41: 1.013
- C18-H42: 1.089
- C18-H43: 1.087
- C20-H44: 1.087
- C21-H45: 1.088
- C21-H46: 1.091
- C22-H47: 1.088
- C22-H48: 1.097
- N23-H49: 1.012

angle: value (degrees)
- C1-C2-C3: 111.6
- C1-C2-C9: 112.5
- C3-C2-C9: 115.0
- C2-C3-C4: 122.2
- C2-C3-C8: 119.4
- C4-C3-C8: 118.4
- C3-C4-C5: 120.6
- C4-C5-C6: 120.4
- C5-C6-C7: 119.5
- C6-C7-C8: 119.9
- C7-C8-C3: 121.1
- C2-C9-Cl10: 111.0
- C2-C9-C11: 112.0
- C2-C9-C14: 116.2

**C#Cc1cc(C(C)=O)[nH]n1**

bond: length (Å)
- C1#C2: 1.206
- C2-C3: 1.423
- C3:C4: 1.410
- C4:C5: 1.381
- C5-C6: 1.471
- C6-C7: 1.501
- C6=O8: 1.216
- C5:N9: 1.353
- N9:N10: 1.329
- N10:C3: 1.342
- C1-H11: 1.061
- C4-H12: 1.075
- C7-H13: 1.090
- C7-H14: 1.085
- C7-H15: 1.090
- N9-H16: 1.006

angle: value (degrees)
- C1-C2-C3: 178.2
- C2-C3-C4: 127.6
- C2-C3-N10: 121.1
- C4-C3-N10: 111.3
- C3-C4-C5: 104.5
- C4-C5-C6: 133.9
- C4-C5-N9: 106.1
- C6-C5-N9: 120.0
- C5-C6-C7: 117.5
- C5-C6-O8: 119.5
- C7-C6-O8: 123.0
- C5-N9-N10: 113.7
- N9-N10-C3: 104.4